# Reaction enthalpies from bond strengths, calculated (gas phase, 298.15 K, bond dissociation enthalpies in kcal/mol, machine-learned potential, ±0.6 kcal/mol)

C=CC(CC(=O)O)CC(C=C)OC(C)=O + hydrogen sulfide, S -> CC(=O)OS + C=CCCC(C=C)CC(=O)O: ΔH 20.4 kcal/mol
  broken: O-C in C=CC(CC(=O)O)CC(C=C)OC(C)=O 75.3, S-H in hydrogen sulfide, S 90.9
  formed: O-S in CC(=O)OS 61.0, C-H in C=CCCC(C=C)CC(=O)O 84.8

C=CC(CC(C=C)C(=O)OC)NC(C)=O + chloromethane, CCl -> methyl acetate, COC(C)=O + C=CC(Cl)CC(C=C)NC(C)=O: ΔH -2.1 kcal/mol
  broken: C-C in C=CC(CC(C=C)C(=O)OC)NC(C)=O 79.6, C-Cl in chloromethane, CCl 83.6
  formed: C-C in methyl acetate, COC(C)=O 94.5, C-Cl in C=CC(Cl)CC(C=C)NC(C)=O 70.8